Distorted molecules: calculated forces (eV/Å, ±0.009) and positions (Å); atoms in the order of the SMILES, hydrogens last

C[Si](C)(C)c1ccc(-c2ccc(F)cc2)s1:

Energy above the relaxed shape: 8.404 eV

31
forces, positions
C 4.328 1.741 -3.433 -2.283 -2.132 2.362
Si -3.615 -0.411 2.630 -2.452 -0.316 1.619
C 1.965 8.708 10.511 -4.256 -0.122 0.703
C 8.568 0.316 -8.596 -2.413 0.956 3.120
C 0.426 2.098 -4.766 -1.197 0.047 0.443
C 11.993 -5.226 6.705 -1.426 0.743 -0.917
C -4.007 -1.772 4.187 -0.150 0.797 -1.582
C 2.150 -0.053 0.467 0.841 0.164 -0.947
C -6.085 0.806 -8.657 2.237 0.082 -1.377
C 5.410 -0.395 10.526 3.234 0.093 -0.608
C 5.362 0.252 -5.104 4.523 -0.028 -0.877
C 4.322 -0.194 11.694 4.920 -0.037 -2.393
F 3.882 -0.242 -0.155 6.123 -0.021 -2.799
C -14.391 1.066 -9.247 4.033 -0.011 -3.194
C 1.152 -1.321 0.392 2.553 0.142 -2.783
S -0.473 -0.245 0.392 0.426 -0.418 0.577
H 0.499 0.619 1.212 -2.442 -2.879 1.528
H -2.006 -0.504 -1.219 -1.204 -2.129 2.850
H -2.763 -0.619 2.893 -2.936 -2.222 3.109
H 0.672 -8.937 -9.790 -4.143 -0.771 0.122
H -0.157 0.413 -1.235 -4.341 0.932 0.566
H -1.038 -0.582 0.847 -4.914 -0.355 1.490
H -6.872 -1.679 7.497 -2.975 0.781 3.812
H 0.228 -0.586 0.826 -2.466 1.962 2.649
H -1.410 1.170 -0.707 -1.359 0.677 3.539
H -9.578 3.041 -2.760 -2.286 0.965 -1.093
H 0.810 2.547 -5.324 -0.111 1.224 -2.443
H -0.394 -0.007 -2.362 3.119 0.134 0.574
H -1.432 -0.078 0.389 5.463 0.016 -0.288
H 0.932 -0.006 0.862 4.044 -0.012 -4.302
H 1.521 0.080 1.325 1.731 0.120 -3.584

Bond to hydrogen, length, relaxed length, force on H away from its neighbour:
C1–H17 1.131 1.091 -1.373
C1–H18 1.184 1.092 -2.331
C1–H19 0.996 1.090 4.036
C3–H20 0.878 1.090 13.165
C3–H21 1.066 1.091 0.579
C3–H22 1.052 1.091 1.412
C4–H23 0.908 1.091 10.285
C4–H24 1.112 1.091 -0.891
C4–H25 1.168 1.091 -1.805
C6–H26 0.905 1.080 10.379
C7–H27 0.962 1.080 5.929
C10–H28 1.188 1.082 -2.312
C11–H29 1.110 1.080 -1.009
C14–H30 1.108 1.079 -0.853
C15–H31 1.148 1.081 -2.015

FC(F)(F)[C@@H]1CC[C@H](c2ccc(Cl)cc2)CC1:

Energy above the relaxed shape: 0.992 eV

31
forces, positions
F -0.006 0.003 0.014 -4.211 0.083 1.140
C 0.003 -0.036 -0.070 -3.151 0.893 1.013
F 0.009 -0.011 0.013 -3.568 2.131 1.312
F -0.087 0.122 0.048 -2.831 0.900 -0.292
C 0.002 0.035 0.037 -2.020 0.459 1.919
C 0.003 0.007 0.023 -0.828 1.419 1.874
C 0.009 0.033 0.011 0.046 1.252 0.635
C -0.255 0.052 -0.366 0.506 -0.198 0.458
C -0.006 -0.008 -0.037 1.372 -0.359 -0.766
C 0.003 0.001 0.022 2.693 -0.788 -0.661
C -0.007 0.013 -0.013 3.498 -0.940 -1.785
C -0.010 0.002 -0.022 2.970 -0.656 -3.034
Cl 0.002 -0.005 0.011 3.960 -0.835 -4.445
C 0.021 -0.010 0.042 1.655 -0.227 -3.174
C 0.025 0.031 -0.012 0.867 -0.083 -2.040
C -1.852 0.684 -2.826 -0.699 -1.143 0.423
C -0.197 0.056 -0.308 -1.578 -0.983 1.661
H 0.010 -0.004 -0.012 -2.468 0.511 2.915
H 0.005 -0.016 -0.004 -1.172 2.450 1.965
H -0.009 0.007 -0.013 -0.222 1.211 2.760
H 0.002 -0.003 -0.002 0.919 1.901 0.720
H 0.010 -0.028 0.015 -0.497 1.570 -0.256
H -0.039 -0.061 0.041 1.114 -0.464 1.331
H -0.001 -0.003 0.007 3.105 -1.008 0.316
H 0.017 -0.009 0.005 4.522 -1.272 -1.696
H -0.006 0.006 -0.008 1.262 -0.012 -4.156
H 0.025 -0.004 -0.009 -0.155 0.252 -2.153
H 2.398 -0.876 3.680 -1.455 -0.894 -0.750
H -0.154 0.038 -0.253 -0.349 -2.174 0.359
H 0.072 -0.017 -0.025 -1.009 -1.302 2.538
H 0.014 -0.004 0.010 -2.448 -1.636 1.598

Bond to hydrogen, length, relaxed length, force on H away from its neighbour:
C5–H18 1.093 1.093 -0.015
C6–H19 1.091 1.091 -0.017
C6–H20 1.093 1.093 -0.017
C7–H21 1.091 1.091 0.000
C7–H22 1.091 1.091 -0.025
C8–H23 1.097 1.097 0.026
C10–H24 1.083 1.083 0.007
C11–H25 1.080 1.080 0.019
C14–H26 1.079 1.079 0.011
C15–H27 1.081 1.081 -0.024
C16–H28 1.418 1.091 -4.478
C16–H29 1.091 1.091 -0.070
C17–H30 1.093 1.093 0.022
C17–H31 1.090 1.090 -0.009

CO[C@](O)(CC1CC1)[C@H]1CO1:

Energy above the relaxed shape: 0.207 eV

25
forces, positions
C 0.034 0.003 0.004 2.044 2.146 0.220
O 0.044 -0.138 -0.105 0.901 1.589 -0.405
C 0.798 -0.179 0.341 0.857 0.179 -0.408
O -4.208 1.026 -3.898 2.020 -0.392 -0.995
C 0.301 -0.107 -0.189 -0.379 -0.190 -1.211
C 0.019 -0.005 0.054 -1.663 0.321 -0.617
C -0.006 0.010 -0.005 -2.414 -0.530 0.372
C 0.039 -0.026 -0.015 -2.955 -0.326 -1.018
C -0.097 0.057 0.078 0.789 -0.335 1.023
C 0.021 -0.019 0.007 1.057 -1.734 1.330
O -0.065 -0.012 0.077 2.049 -0.725 1.589
H -0.027 0.007 0.014 2.958 1.841 -0.290
H -0.008 0.008 0.005 1.938 3.224 0.141
H -0.004 -0.003 -0.004 2.110 1.867 1.273
H 3.200 -0.639 3.601 2.638 -0.526 -0.371
H -0.012 -0.004 -0.006 -0.413 -1.277 -1.296
H -0.021 -0.009 -0.001 -0.228 0.215 -2.213
H 0.003 0.014 -0.001 -1.695 1.388 -0.451
H 0.006 -0.001 -0.007 -2.921 -0.042 1.191
H 0.000 0.009 0.005 -2.002 -1.501 0.605
H -0.009 0.004 0.001 -3.823 0.302 -1.138
H -0.004 0.011 0.011 -2.900 -1.162 -1.701
H -0.002 -0.012 0.019 0.156 0.239 1.689
H 0.002 0.008 0.014 1.303 -2.408 0.519
H -0.004 -0.003 0.002 0.627 -2.175 2.219

Bond to hydrogen, length, relaxed length, force on H away from its neighbour:
C1–H12 1.090 1.090 -0.031
C1–H13 1.086 1.086 0.008
C1–H14 1.091 1.091 -0.003
O4–H15 0.888 0.966 4.852
C5–H16 1.091 1.091 0.005
C5–H17 1.091 1.091 -0.005
C6–H18 1.080 1.080 0.014
C7–H19 1.080 1.080 -0.009
C7–H20 1.080 1.080 -0.007
C8–H21 1.078 1.078 0.009
C8–H22 1.081 1.081 -0.016
C9–H23 1.083 1.083 0.006
C10–H24 1.083 1.083 -0.015
C10–H25 1.082 1.082 0.004

CCC[C@H](N=O)C1CCC1:

Energy above the relaxed shape: 2.240 eV

25
forces, positions
C -0.027 -0.024 -0.004 0.054 -0.452 3.695
C 0.007 0.003 -0.015 0.638 -0.771 2.327
C -0.085 0.011 0.010 0.054 0.112 1.233
C 0.323 0.022 0.025 0.616 -0.189 -0.146
N 0.009 0.007 0.009 2.048 0.202 -0.153
O 0.021 -0.019 -0.002 2.788 -0.657 -0.573
C 3.339 -0.629 0.299 -0.049 0.631 -1.236
C 2.157 0.568 -1.414 0.297 0.326 -2.711
C 1.219 -0.771 -3.222 -1.192 0.551 -3.055
C -8.568 5.246 5.222 -1.297 0.133 -1.702
H 0.002 0.016 0.001 0.261 0.581 3.974
H -0.003 0.006 -0.004 0.473 -1.097 4.466
H 0.030 0.004 -0.001 -1.029 -0.586 3.697
H 0.002 -0.007 0.001 0.451 -1.819 2.079
H 0.004 -0.001 0.007 1.723 -0.649 2.352
H -0.005 -0.007 -0.001 0.242 1.165 1.463
H 0.009 0.020 0.006 -1.031 -0.015 1.196
H 0.007 0.013 -0.008 0.553 -1.255 -0.386
H -0.553 -0.065 -0.061 0.080 1.694 -1.025
H -0.006 -0.002 0.008 0.580 -0.720 -2.830
H 0.185 0.004 -0.115 1.040 0.952 -3.198
H -0.191 -0.025 0.544 -1.379 1.583 -3.344
H 0.153 0.062 -0.240 -1.649 -0.111 -3.784
H 2.024 -2.085 -1.186 -2.293 0.939 -1.105
H -0.051 -2.348 0.142 -1.751 -0.731 -1.368

Bond to hydrogen, length, relaxed length, force on H away from its neighbour:
C1–H11 1.090 1.090 0.016
C1–H12 1.089 1.089 -0.008
C1–H13 1.091 1.091 -0.030
C2–H14 1.093 1.093 0.006
C2–H15 1.092 1.092 0.004
C3–H16 1.094 1.094 -0.008
C3–H17 1.093 1.093 -0.011
C4–H18 1.094 1.094 -0.011
C7–H19 1.091 1.091 -0.140
C8–H20 1.090 1.090 -0.001
C8–H21 1.087 1.087 0.180
C9–H22 1.088 1.088 -0.135
C9–H23 1.086 1.086 0.059
C10–H24 1.414 1.087 -3.116
C10–H25 1.032 1.091 2.035

CS/C=C/OS(=O)(=O)O:

Energy above the relaxed shape: 0.508 eV

15
forces, positions
C -0.001 -0.018 0.019 1.822 2.464 1.116
S 0.001 0.003 -0.006 0.245 2.509 0.241
C -0.008 -0.030 -0.015 -0.304 0.885 0.578
C 0.022 0.060 0.055 -0.796 0.122 -0.393
O 0.082 0.003 -0.149 -1.405 -1.087 -0.046
S 0.727 -0.930 0.899 -1.392 -2.246 -1.120
O -0.244 0.104 -0.130 -2.198 -3.262 -0.564
O 0.499 -0.176 0.129 -1.594 -1.701 -2.404
O -1.728 6.453 -7.376 0.129 -2.779 -1.000
H -0.002 0.002 -0.002 2.243 3.464 1.054
H -0.008 0.010 -0.004 2.502 1.754 0.653
H 0.007 0.006 -0.010 1.667 2.209 2.162
H -0.002 0.000 -0.003 -0.313 0.540 1.604
H 0.002 0.011 -0.024 -0.828 0.375 -1.441
H 0.650 -5.498 6.617 0.233 -3.322 -0.354

Bond to hydrogen, length, relaxed length, force on H away from its neighbour:
C1–H10 1.087 1.087 0.001
C1–H11 1.087 1.087 -0.010
C1–H12 1.088 1.088 -0.012
C3–H13 1.082 1.082 -0.003
C4–H14 1.079 1.079 0.026
O9–H15 0.850 0.965 8.618

C#CC[C@H](N)CC(C)C:

Energy above the relaxed shape: 1.468 eV

24
forces, positions
C 2.862 1.977 0.837 3.174 2.877 -1.004
C -0.927 0.475 -0.355 2.332 2.057 -1.222
C 1.435 -2.179 -0.107 1.175 1.236 -1.495
C -2.451 -2.221 -1.234 0.747 0.557 -0.159
N -1.384 3.424 1.079 1.735 -0.281 0.544
C 0.423 -0.176 -1.718 -0.501 -0.400 -0.493
C 2.853 -0.220 -0.024 -1.176 -1.135 0.697
C 2.670 1.871 2.371 -2.276 -2.113 0.170
C -6.081 -2.850 -0.586 -1.556 -0.063 1.707
H -1.716 -1.308 -0.487 4.042 3.559 -0.769
H 0.359 -0.324 0.161 0.358 1.794 -1.976
H -1.275 0.997 0.553 1.620 0.412 -2.166
H 0.501 -0.072 0.552 0.338 1.359 0.452
H 0.735 -0.418 0.207 2.472 0.368 0.762
H 0.586 -1.307 -1.348 2.060 -1.054 0.056
H -0.425 1.162 0.568 -0.093 -1.232 -1.172
H 1.134 -0.966 1.307 -1.266 0.190 -1.155
H -1.616 0.948 -0.824 -0.304 -1.756 1.183
H -2.374 1.302 -1.297 -2.950 -1.497 -0.282
H 0.544 -1.348 -1.007 -1.826 -2.736 -0.531
H -0.738 -0.905 0.565 -2.660 -2.592 1.028
H 1.083 0.773 -0.742 -2.155 -0.578 2.542
H 1.137 -0.353 0.364 -2.371 0.587 1.250
H 2.666 1.719 1.166 -0.813 0.491 2.094

Bond to hydrogen, length, relaxed length, force on H away from its neighbour:
C1–H10 1.129 1.062 -2.212
C3–H11 1.100 1.092 -0.501
C3–H12 1.152 1.093 -1.528
C4–H13 1.088 1.092 0.069
N5–H14 1.006 1.013 0.314
N5–H15 0.970 1.015 1.916
C6–H16 1.149 1.098 -1.328
C6–H17 1.171 1.094 -1.966
C7–H18 1.176 1.092 -2.040
C8–H19 1.019 1.092 2.933
C8–H20 1.040 1.090 1.721
C8–H21 1.055 1.089 1.139
C9–H22 1.149 1.090 -1.450
C9–H23 1.138 1.092 -1.162
C9–H24 1.004 1.089 3.370